Electron affinities of radicals, calculated (isolated molecules, 298.15 K, machine-learned potential, ±2 kJ/mol):

radical: anion, electron affinity (kJ/mol)
CC(C)C1CCC[C](C=O)C1: CC(C)C1CCC[C-](C=O)C1, 157
C#CC=NCNC([CH2])=O: C#CC=NCNC([CH2-])=O, 168
C#CC=NC[N]C(C)=O: C#CC=NC[N-]C(C)=O, 302
[C]#CC=NCNC(C)=O: [C-]#CC=NCNC(C)=O, 380